Relaxed molecules, calculated positions (Å). Atoms in no particular order

atom  x (Å)   y (Å)   z (Å)
C1    -0.518  1.441   0.319
C2    1.092   0.273   1.751
H3    -2.820  3.047   -1.624
C4    0.289   0.375   0.485
H5    -0.049  -2.425  0.685
F6    1.053   1.388   2.480
H7    1.631   -2.912  -1.660
C8    -2.151  2.827   -0.806
N9    0.852   -3.139  -1.055
F10   2.384   0.023   1.486
H11   -0.539  2.176   1.114
O12   0.215   -0.529  -1.694
H13   0.034   -3.105  -1.650
C14   0.737   -2.141  -0.018
H15   1.657   -2.112  0.565
C16   -1.404  1.714   -0.797
H17   -2.101  3.541   0.005
C18   0.413   -0.735  -0.514
F19   0.663   -0.724  2.542
H20   -1.440  1.015   -1.617

Bonds of each atom but hydrogen, with their lengths:
C1: C4 1.347, H11 1.083, C16 1.451
C2: C4 1.503, F6 1.333, F10 1.342, F19 1.343
C4: C1 1.347, C2 1.503, C18 1.498
F6: C2 1.333
C8: H3 1.079, C16 1.340, H17 1.082
N9: H7 1.012, H13 1.012, C14 1.444
F10: C2 1.342
O12: C18 1.214
C14: H5 1.092, N9 1.444, H15 1.090, C18 1.526
C16: C1 1.451, C8 1.340, H20 1.078
C18: C4 1.498, O12 1.214, C14 1.526
F19: C2 1.343

Double bonds: C1=C4, C8=C16, O12=C18

C1=C4 E: C16 and C2 on opposite sides

SMILES: C=C/C=C(\C(=O)CN)C(F)(F)F

Atoms in the order of the SMILES: C8, C16, C1, C4, C18, O12, C14, N9, C2, F6, F10, F19

atom  x (Å)   y (Å)   z (Å)
H1    0.437   2.625   -2.677
H2    -1.129  4.005   1.389
C3    -0.348  -2.463  2.287
H4    -0.531  -2.030  -1.547
H5    -1.126  2.857   -1.075
H6    -2.205  -3.441  -0.376
C7    -0.511  2.584   -0.240
H8    0.363   1.608   -4.128
C9    -1.422  -2.942  0.175
O10   0.966   1.525   1.053
H11   2.322   -0.342  0.197
C12   0.412   1.575   -0.199
H13   0.736   2.592   2.802
H14   1.363   -1.180  2.187
C15   -0.523  3.182   1.055
H16   -0.968  1.591   -2.978
Cl17  -2.515  -4.073  2.372
H18   2.000   -1.226  -1.302
C19   0.536   -1.516  0.240
C20   -0.480  -2.155  -0.473
H21   -0.307  -2.591  3.359
C22   -1.345  -3.090  1.555
N23   0.753   0.541   -2.398
C24   0.391   2.503   1.790
C25   1.542   -0.662  -0.493
C26   0.586   -1.677  1.622
C27   0.881   0.542   -1.127
C28   0.118   1.657   -3.072

Bonds of each atom but hydrogen, with their lengths:
C3: H21 1.080, C22 1.387, C26 1.390
C7: H5 1.072, C12 1.368, C15 1.426
C9: H6 1.080, C20 1.388, C22 1.390
O10: C12 1.370, C24 1.353
C12: C7 1.368, O10 1.370, C27 1.466
C15: H2 1.075, C7 1.426, C24 1.355
Cl17: C22 1.733
C19: C20 1.396, C25 1.510, C26 1.392
C20: H4 1.082, C9 1.388, C19 1.396
C22: C3 1.387, C9 1.390, Cl17 1.733
N23: C27 1.277, C28 1.450
C24: O10 1.353, H13 1.073, C15 1.355
C25: H11 1.089, H18 1.087, C19 1.510, C27 1.513
C26: C3 1.390, H14 1.082, C19 1.392
C27: C12 1.466, N23 1.277, C25 1.513
C28: H1 1.093, H8 1.085, H16 1.092, N23 1.450

Double bond: N23=C27
Aromatic bonds: C3:C22, C3:C26, C7:C12, C7:C15, C9:C20, C9:C22, O10:C12, O10:C24, C15:C24, C19:C20, C19:C26

N23=C27 Z: C28 and C12 on the same side

SMILES: C/N=C(/Cc1ccc(Cl)cc1)c1ccco1

Atoms in the order of the SMILES: C28, N23, C27, C25, C19, C20, C9, C22, Cl17, C3, C26, C12, C7, C15, C24, O10